Geometry of Cc1ccc(/N=C\C=C/c2ccncc2)cc1, C15H14N2, calculated (isolated molecules, Å, at the energy minimum):

Rotational constants (GHz): 1.720, 0.165, 0.162

31
Cc1ccc(/N=C\C=C/c2ccncc2)cc1
C 1.508 2.115 -4.943
C 0.698 1.580 -3.796
C -0.525 2.163 -3.454
C -1.298 1.660 -2.420
C -0.843 0.576 -1.666
N -1.678 0.070 -0.649
C -1.215 -0.108 0.533
C 0.093 0.309 1.037
C 0.629 -0.080 2.208
C 0.096 -1.092 3.129
C 0.248 -0.920 4.507
C -0.262 -1.876 5.373
N -0.888 -2.985 4.971
C -1.010 -3.158 3.653
C -0.540 -2.259 2.704
C 0.371 -0.020 -2.002
C 1.126 0.479 -3.060
H 1.700 3.181 -4.825
H 2.465 1.604 -5.019
H 0.980 1.981 -5.888
H -0.882 3.016 -4.017
H -2.256 2.099 -2.177
H -1.899 -0.553 1.250
H 0.625 1.043 0.446
H 1.544 0.404 2.530
H 0.748 -0.044 4.899
H -0.161 -1.748 6.443
H -1.504 -4.068 3.338
H -0.645 -2.483 1.652
H 0.713 -0.884 -1.447
H 2.063 0.000 -3.314